## Reaction enthalpies from bond strengths (computed, gas phase, 298.15 K, bond dissociation enthalpies in kcal/mol, ±0.5 kcal/mol)

NCCC(=O)OC(=O)CCF + [H][H] → CN + CC(=O)OC(=O)CCF; broken C-C in NCCC(=O)OC(=O)CCF 79.3, H-H in [H][H] 104.1; formed C-H in CN 92.7, C-H in CC(=O)OC(=O)CCF 97.6; ΔH 183.4 - 190.3 = -6.9 kcal/mol

CC#CC(C(=O)O)C(=O)O + BrBr → CC#CBr + O=C(O)C(Br)C(=O)O; broken C-C in CC#CC(C(=O)O)C(=O)O 111.4, Br-Br in BrBr 46.0; formed C-Br in CC#CBr 95.5, C-Br in O=C(O)C(Br)C(=O)O 55.6; ΔH 157.4 - 151.1 = 6.3 kcal/mol

COC(CC(F)F)(OC)C1CCC1 + ClCl → COC(CC(F)F)(OCCl)C1CCC1 + Cl; broken C-H in COC(CC(F)F)(OC)C1CCC1 96.1, Cl-Cl in ClCl 57.8; formed C-Cl in COC(CC(F)F)(OCCl)C1CCC1 82.1, H-Cl in Cl 103.0; ΔH 153.9 - 185.1 = -31.2 kcal/mol